Conformers, computed (isolated molecules, atoms numbered as in the SMILES, hydrogens last, ±0.4 kJ/mol)

COc1ccc(C(=O)/C=C/[C@H](O)CN)cc1

{"conformer": "1", "shape": "C1-O2-C3-C4 180°; C5-C6-C7-O8 7°; C6-C7-C9-C10 -176°; C9-C10-C11-O12 4°; C10-C11-O12-H25 -88°; hydrogen bond O12-H···N14 2.14 Å", "delta_e_kj_per_mol": 0.00}
{"conformer": "2", "shape": "C1-O2-C3-C4 179°; C5-C6-C7-O8 -10°; C6-C7-C9-C10 170°; C9-C10-C11-O12 3°; C10-C11-O12-H25 -160°; hydrogen bond O12-H···N14 2.16 Å", "delta_e_kj_per_mol": 0.03}
{"conformer": "3", "shape": "C1-O2-C3-C4 -179°; C5-C6-C7-O8 -7°; C6-C7-C9-C10 179°; C9-C10-C11-O12 -134°; C10-C11-O12-H25 -157°; hydrogen bond O12-H···N14 2.13 Å", "delta_e_kj_per_mol": 7.55}
{"conformer": "4", "shape": "C1-O2-C3-C4 -179°; C5-C6-C7-O8 150°; C6-C7-C9-C10 -30°; C9-C10-C11-O12 1°; C10-C11-O12-H25 -161°; hydrogen bond O12-H···N14 2.17 Å", "delta_e_kj_per_mol": 8.08}
{"conformer": "5", "shape": "C1-O2-C3-C4 -179°; C5-C6-C7-O8 154°; C6-C7-C9-C10 -33°; C9-C10-C11-O12 -131°; C10-C11-O12-H25 -86°; hydrogen bond O12-H···N14 2.17 Å", "delta_e_kj_per_mol": 10.56}

COc1ccc(C(=O)/C=C/[C@H](O)F)cc1

{"conformer": "1", "shape": "C1-O2-C3-C4 -179°; C5-C6-C7-O8 8°; C6-C7-C9-C10 -168°; C9-C10-C11-O12 121°; C10-C11-O12-H24 -45°", "delta_e_kj_per_mol": 0.00}
{"conformer": "2", "shape": "C1-O2-C3-C4 0°; C5-C6-C7-O8 9°; C6-C7-C9-C10 -166°; C9-C10-C11-O12 121°; C10-C11-O12-H24 -45°", "delta_e_kj_per_mol": 0.37}
{"conformer": "3", "shape": "C1-O2-C3-C4 0°; C5-C6-C7-O8 -168°; C6-C7-C9-C10 -164°; C9-C10-C11-O12 -10°; C10-C11-O12-H24 171°", "delta_e_kj_per_mol": 2.48}
{"conformer": "4", "shape": "C1-O2-C3-C4 1°; C5-C6-C7-O8 13°; C6-C7-C9-C10 -165°; C9-C10-C11-O12 -9°; C10-C11-O12-H24 172°", "delta_e_kj_per_mol": 2.79}

COc1ccc(C(=O)/C=C\[C@H](O)F)cc1

{"conformer": "1", "shape": "C1-O2-C3-C4 -180°; C5-C6-C7-O8 -9°; C6-C7-C9-C10 147°; C9-C10-C11-O12 65°; C10-C11-O12-H24 -52°; hydrogen bond O12-H···O8 1.80 Å", "delta_e_kj_per_mol": 0.00}
{"conformer": "2", "shape": "C1-O2-C3-C4 0°; C5-C6-C7-O8 -168°; C6-C7-C9-C10 -158°; C9-C10-C11-O12 10°; C10-C11-O12-H24 -40°; hydrogen bond O12-H···O8 1.72 Å", "delta_e_kj_per_mol": 3.38}
{"conformer": "3", "shape": "C1-O2-C3-C4 179°; C5-C6-C7-O8 -167°; C6-C7-C9-C10 -156°; C9-C10-C11-O12 -81°; C10-C11-O12-H24 74°; hydrogen bond O12-H···O8 2.04 Å", "delta_e_kj_per_mol": 4.75}
{"conformer": "4", "shape": "C1-O2-C3-C4 0°; C5-C6-C7-O8 13°; C6-C7-C9-C10 -159°; C9-C10-C11-O12 -79°; C10-C11-O12-H24 75°; hydrogen bond O12-H···O8 2.02 Å", "delta_e_kj_per_mol": 4.80}

COc1ccc(C(=O)/C=C/[C@H](O)OC(C)=O)cc1

{"conformer": "1", "shape": "C1-O2-C3-C4 0°; C5-C6-C7-O8 9°; C6-C7-C9-C10 -169°; C9-C10-C11-O12 -9°; C10-C11-O12-H27 171°; hydrogen bond O12-H···O16 2.14 Å", "delta_e_kj_per_mol": 0.00}
{"conformer": "2", "shape": "C1-O2-C3-C4 0°; C5-C6-C7-O8 -10°; C6-C7-C9-C10 166°; C9-C10-C11-O12 127°; C10-C11-O12-H27 169°; hydrogen bond O12-H···O16 2.16 Å", "delta_e_kj_per_mol": 3.77}
{"conformer": "3", "shape": "C1-O2-C3-C4 -180°; C5-C6-C7-O8 153°; C6-C7-C9-C10 -31°; C9-C10-C11-O12 -125°; C10-C11-O12-H27 173°; hydrogen bond O12-H···O16 2.15 Å", "delta_e_kj_per_mol": 6.32}
{"conformer": "4", "shape": "C1-O2-C3-C4 180°; C5-C6-C7-O8 23°; C6-C7-C9-C10 32°; C9-C10-C11-O12 -130°; C10-C11-O12-H27 172°; hydrogen bond O12-H···O16 2.16 Å", "delta_e_kj_per_mol": 7.24}
{"conformer": "5", "shape": "C1-O2-C3-C4 -179°; C5-C6-C7-O8 -4°; C6-C7-C9-C10 179°; C9-C10-C11-O12 -121°; C10-C11-O12-H27 -58°; hydrogen bond O12-H···O16 2.06 Å", "delta_e_kj_per_mol": 11.69}